Electron affinities of radicals (computed, isolated molecules, 298.15 K, from a machine-learned potential, ±2 kJ/mol)

radical	anion	electron affinity (kJ/mol)
CC(CCO)OP([O])(=O)O	CC(CCO)OP(=O)([O-])O	456
CC(CCO)OS([O])(=O)=O	CC(CCO)OS(=O)(=O)[O-]	494
C[C](CCS(C)(=O)=O)C(=O)O	C[C-](CCS(C)(=O)=O)C(=O)O	198
CC(C[CH]S(C)(=O)=O)C(=O)O	CC(C[CH-]S(C)(=O)=O)C(=O)O	244
[CH2]S(=O)(=O)CCC(C)C(=O)O	[CH2-]S(=O)(=O)CCC(C)C(=O)O	270
CC(CCS(C)(=O)=O)C([O])=O	CC(CCS(C)(=O)=O)C(=O)[O-]	386
CC(C[CH]S(C)(=O)=O)C(C)(C)C	CC(C[CH-]S(C)(=O)=O)C(C)(C)C	196
[CH2]S(=O)(=O)CCC(C)C(C)(C)C	[CH2-]S(=O)(=O)CCC(C)C(C)(C)C	220
CC(C[CH]S(C)(=O)=O)C(F)(F)F	CC(C[CH-]S(C)(=O)=O)C(F)(F)F	228
[CH2]S(=O)(=O)CCC(C)C(F)(F)F	[CH2-]S(=O)(=O)CCC(C)C(F)(F)F	248
CC(C[CH]S(C)(=O)=O)Cc1ccccc1	CC(C[CH-]S(C)(=O)=O)Cc1ccccc1	207
[CH2]S(=O)(=O)CCC(C)Cc1ccccc1	[CH2-]S(=O)(=O)CCC(C)Cc1ccccc1	230
CC(C[CH]S(C)(=O)=O)N(C)C	CC(C[CH-]S(C)(=O)=O)N(C)C	188
[CH2]S(=O)(=O)CCC(C)N(C)C	[CH2-]S(=O)(=O)CCC(C)N(C)C	213
CC(C[CH]S(C)(=O)=O)OO	CC(C[CH-]S(C)(=O)=O)OO	222
CC(CCS(C)(=O)=O)O[O]	CC(CCS(C)(=O)=O)O[O-]	201